# Conformers, computed (isolated molecules, atoms numbered as in the SMILES, hydrogens last, ±0.4 kJ/mol)

## CC(C)(C)CC(=O)NCc1ccccc1

conformer: shape, relative energy (kJ/mol)
1: C1-C2-C5-C6 -178°; C2-C5-C6-O7 -79°; C5-C6-N8-C9 -167°; C6-N8-C9-C10 84°; N8-C9-C10-C11 95°, 0.00
2: C1-C2-C5-C6 -60°; C2-C5-C6-O7 -82°; C5-C6-N8-C9 -167°; C6-N8-C9-C10 83°; N8-C9-C10-C11 96°, 0.12
3: C1-C2-C5-C6 65°; C2-C5-C6-O7 -74°; C5-C6-N8-C9 179°; C6-N8-C9-C10 -100°; N8-C9-C10-C11 -121°, 3.56
4: C1-C2-C5-C6 -169°; C2-C5-C6-O7 -66°; C5-C6-N8-C9 -177°; C6-N8-C9-C10 134°; N8-C9-C10-C11 -55°, 3.96
5: C1-C2-C5-C6 -56°; C2-C5-C6-O7 -73°; C5-C6-N8-C9 -177°; C6-N8-C9-C10 175°; N8-C9-C10-C11 85°, 5.76

## C=C(C)[C@H]1C(=O)N[C@H]1C#CC

1: C1-C2-C4-C5 6°, 0.00
2: C1-C2-C4-C5 149°, 1.54

## C=C(C)[C@H]1C(=O)N[C@@H]1C#CC

1: C1-C2-C4-C5 139°, 0.00
2: C1-C2-C4-C5 137°, 0.02
3: C1-C2-C4-C5 139°, 0.02
4: C1-C2-C4-C5 9°, 0.32

## CC[C@H](C)OC(=O)CCCO

1: C1-C2-C3-C4 -177°; C2-C3-O5-C6 -154°; C3-O5-C6-O7 3°; O5-C6-C8-C9 169°; C6-C8-C9-C10 -79°; hydrogen bond O11-H···O7 2.13 Å, 0.00
2: C1-C2-C3-C4 -69°; C2-C3-O5-C6 -83°; C3-O5-C6-O7 -6°; O5-C6-C8-C9 -89°; C6-C8-C9-C10 -68°; hydrogen bond O11-H···O7 2.03 Å, 3.08
3: C1-C2-C3-C4 -66°; C2-C3-O5-C6 -83°; C3-O5-C6-O7 -1°; O5-C6-C8-C9 -171°; C6-C8-C9-C10 69°, 6.40
4: C1-C2-C3-C4 -174°; C2-C3-O5-C6 -101°; C3-O5-C6-O7 3°; O5-C6-C8-C9 -82°; C6-C8-C9-C10 58°, 6.49
5: C1-C2-C3-C4 58°; C2-C3-O5-C6 -155°; C3-O5-C6-O7 1°; O5-C6-C8-C9 -169°; C6-C8-C9-C10 69°, 7.65

## CP(C)CC(=O)SCc1ccco1

1: C1-P2-C4-C5 -45°; P2-C4-C5-O6 -77°; C4-C5-S7-C8 -169°; C5-S7-C8-C9 76°; S7-C8-C9-C10 -99°, 0.00
2: C1-P2-C4-C5 -63°; P2-C4-C5-O6 -67°; C4-C5-S7-C8 -169°; C5-S7-C8-C9 78°; S7-C8-C9-C10 -93°, 7.61
3: C1-P2-C4-C5 177°; P2-C4-C5-O6 -77°; C4-C5-S7-C8 -178°; C5-S7-C8-C9 -84°; S7-C8-C9-C10 97°, 8.70
4: C1-P2-C4-C5 45°; P2-C4-C5-O6 74°; C4-C5-S7-C8 177°; C5-S7-C8-C9 -160°; S7-C8-C9-C10 -104°, 9.62
5: C1-P2-C4-C5 -74°; P2-C4-C5-O6 82°; C4-C5-S7-C8 175°; C5-S7-C8-C9 -174°; S7-C8-C9-C10 -105°, 14.33

## CO[C@@H]1CN[C@H](C(=O)Cc2c[nH]cn2)NC1

1: C1-O2-C3-C4 -167°; N5-C6-C7-O8 -38°; C6-C7-C9-C10 170°; C7-C9-C10-C11 9°; O2 on C3 axial; C7 on C6 equatorial, 0.00
2: C1-O2-C3-C4 -59°; N5-C6-C7-O8 142°; C6-C7-C9-C10 -54°; C7-C9-C10-C11 -82°; O2 on C3 axial; C7 on C6 equatorial; hydrogen bond N5-H···N14 2.16 Å, 1.41
3: C1-O2-C3-C4 -165°; N5-C6-C7-O8 143°; C6-C7-C9-C10 -58°; C7-C9-C10-C11 -87°; O2 on C3 axial; C7 on C6 equatorial; hydrogen bond N5-H···N14 2.21 Å, 5.27
4: C1-O2-C3-C4 -82°; N5-C6-C7-O8 -146°; C6-C7-C9-C10 155°; C7-C9-C10-C11 101°; O2 on C3 axial; C7 on C6 equatorial, 13.23
5: C1-O2-C3-C4 -175°; N5-C6-C7-O8 -22°; C6-C7-C9-C10 -78°; C7-C9-C10-C11 -95°, 15.40